Computed proton affinities (gas phase, 298.15 K, machine-learned potential, ±1.9 kJ/mol)

**OCC(Cl)C1CCC1**

ion formed	atom	proton affinity (kJ/mol)
[OH2+]CC(Cl)C1CCC1	O	783

**CCOC(=O)C=Cc1ccccc1**

ion formed	atom	proton affinity (kJ/mol)
CCOC(=[OH+])C=Cc1ccccc1	O	876
CC[OH+]C(=O)C=Cc1ccccc1	O	792

**c1onc2c1NCO2**

ion formed	atom	proton affinity (kJ/mol)
c1o[nH+]c2c1NCO2	N	873
c1onc2c1[NH2+]CO2	N	815

**C=C(C)CC(=O)CO**

ion formed	atom	proton affinity (kJ/mol)
C=C(C)CC(=[OH+])CO	O	838